Geometry (calculated, isolated molecules, Å, at the energy minimum)

CC(C)[C@@H]1c2nccc(N)c2[C@@H]1O[C@@H]1CN[C@H]2CCS[C@H]2C1, C17H25N3OS:

47
C17H25N3OS
S -3.319 -0.498 1.847
H -0.909 0.549 2.210
H 3.672 -1.187 -2.035
C 2.824 0.795 -2.062
H -3.124 -2.874 2.253
H -0.551 -0.594 0.545
H 4.144 2.344 2.949
H -5.386 -2.168 0.334
C -4.381 -2.559 0.495
H -0.161 -2.373 -1.103
C -1.088 -1.802 -1.126
N -0.223 1.083 2.717
H -0.207 0.888 3.702
H -4.739 -2.279 2.633
C 2.462 1.836 0.289
H -4.273 0.100 -0.268
H -0.096 2.186 -0.818
H 4.727 1.771 -1.758
C 0.639 1.392 -0.656
H 2.069 2.769 -1.652
C 4.089 1.467 -2.590
C 3.309 2.088 2.309
C 2.073 1.787 -1.174
H -4.394 -3.635 0.328
H -3.803 -1.884 -1.483
H -2.359 0.595 -1.596
C -3.351 -0.408 0.016
H -1.365 -1.665 -2.175
H -1.853 -2.746 0.494
C 2.114 1.698 2.900
C -3.420 -1.868 -0.458
C -2.161 0.365 -0.545
C -3.925 -2.219 1.915
H 3.852 2.355 -3.176
H 2.051 1.673 3.980
H 2.310 -0.989 -0.929
H 3.887 -0.297 -0.528
O 0.179 0.182 -1.210
C 1.226 1.412 0.755
C 0.984 1.360 2.127
C -0.868 -0.439 -0.495
H 4.656 0.783 -3.221
H 2.170 0.553 -2.904
N -2.139 -2.560 -0.460
N 3.530 2.194 0.983
H -2.059 1.319 -0.023
C 3.189 -0.499 -1.342

Rotational constants (GHz): 0.488, 0.164, 0.134

CC(C)[C@@H]1c2nccc(N)c2[C@@H]1O[C@H]1CN[C@H]2CCS[C@H]2C1, C17H25N3OS:

47
C17H25N3OS
C -1.401 -2.267 2.552
H -2.443 -2.593 2.520
H 0.788 0.471 -2.755
H -2.196 -2.776 0.027
H 0.997 -4.896 -3.343
H 2.057 3.356 0.430
C 0.710 -3.998 -2.811
C -0.599 -2.960 1.457
N -0.054 -4.185 -1.716
H 0.442 -2.633 1.523
S -0.032 4.428 -1.599
H 0.117 0.970 2.759
H -1.636 -0.534 -0.734
C -0.603 3.315 -0.278
H -0.254 -4.769 2.592
C -0.343 -3.033 -1.129
C 0.015 -1.759 -1.529
H -0.966 2.996 2.553
C -0.457 0.995 0.686
H -0.092 -4.981 0.840
N 1.264 -0.347 -3.091
H 1.115 6.142 -0.351
C -1.124 -2.563 0.085
H 1.773 -2.753 -4.182
O 0.008 -0.328 0.494
C -0.208 1.864 -0.540
C -0.757 -1.097 -0.409
H 1.941 4.782 1.458
H 1.574 -0.289 -4.044
H -1.531 0.980 0.923
H -1.376 -1.184 2.437
C 0.306 1.567 1.869
H -1.005 -2.513 3.537
C 0.038 3.855 1.013
H -0.492 4.769 1.292
H -1.689 -4.824 1.567
H 2.256 5.100 -1.212
H 0.856 1.806 -0.780
H -0.764 1.491 -1.404
H 1.374 1.493 1.653
N -0.037 2.955 2.156
C 1.151 -2.770 -3.296
C 1.353 5.112 -0.608
C -0.656 -4.475 1.622
H -1.689 3.397 -0.216
C 1.464 4.247 0.639
C 0.805 -1.566 -2.657

Rotational constants (GHz): 0.440, 0.152, 0.120

FC(F)[C@@H]1CC[C@@H]2NCN[C@H]2C1, C8H14F2N2:

26
C8H14F2N2
C 0.847 1.637 0.023
C -1.725 -2.223 -0.959
C -1.027 -0.565 0.418
C -0.109 -0.517 -0.793
H -0.892 2.043 1.201
H -2.767 -1.992 -1.171
H -1.008 -0.015 2.502
N -0.861 -1.310 -1.764
H 0.538 -0.575 1.884
C 0.030 1.468 1.315
C -0.350 0.015 1.634
F 3.002 1.371 -0.903
C 0.203 0.916 -1.174
H 0.826 -1.024 -0.508
H 0.919 2.703 -0.205
H 0.574 1.912 2.148
N -1.473 -1.955 0.461
H -0.732 1.414 -1.436
H 0.857 0.972 -2.044
H -0.241 -1.838 -2.361
H 2.398 0.157 0.543
C 2.277 1.195 0.236
H -1.911 0.040 0.184
F 2.862 1.969 1.193
H -0.690 -2.525 0.767
H -1.547 -3.271 -1.193

Rotational constants (GHz): 1.831, 0.590, 0.505

FC(F)[C@@H]1CC[C@H]2NCN[C@@H]2C1, C8H14F2N2:

26
C8H14F2N2
H 1.618 -1.728 1.349
C 0.732 -0.968 -0.463
H 0.363 2.937 1.662
H -1.488 0.527 1.533
H -0.091 -2.242 -3.272
C 0.422 -1.523 -2.635
C -0.554 1.006 1.224
H -0.140 -1.819 1.299
H -1.325 -0.412 -2.787
H 1.555 0.713 1.528
H 0.045 -2.766 -1.070
H -1.447 1.714 -0.619
H -1.383 -0.788 -0.527
H 0.554 0.035 2.798
C 0.721 -1.201 1.027
C -0.532 2.356 1.890
F -0.607 2.224 3.243
C 0.629 0.163 1.720
H 1.337 -1.208 -3.135
H 1.596 -0.341 -0.716
N 0.783 -2.127 -1.350
H 0.314 1.727 -0.637
C -0.561 1.163 -0.303
N -0.414 -0.316 -2.364
F -1.612 3.094 1.513
C -0.517 -0.224 -0.908

Rotational constants (GHz): 2.144, 0.512, 0.429

FC(F)[C@@H]1CC[C@H]2NCN[C@H]2C1, C8H14F2N2:

26
C8H14F2N2
N -2.104 -1.103 1.230
C 2.454 0.920 -1.455
H -1.369 -1.766 -0.625
H -3.147 0.563 1.970
H -2.097 0.496 -0.947
C -2.114 0.250 1.820
C -1.195 0.400 -0.333
H 0.316 -2.446 0.950
H 2.408 0.434 -2.431
F 2.437 2.265 -1.660
C 1.338 0.511 -0.530
H -0.514 1.403 1.300
N -1.412 1.162 0.901
H -1.615 0.255 2.789
H -0.070 0.448 -2.140
C -1.105 -1.053 0.158
H -3.010 -1.278 0.818
H 0.412 -0.853 1.660
C 0.275 -1.383 0.713
C 1.390 -0.988 -0.247
H -0.078 1.975 -1.273
H 1.278 -1.535 -1.190
H 1.506 1.058 0.403
F 3.664 0.627 -0.903
C -0.008 0.895 -1.143
H 2.361 -1.258 0.166

Rotational constants (GHz): 2.058, 0.540, 0.478

C1N[C@@H]2CC[C@H]3CN[C@@H]3[C@@H]2S1, C8H14N2S:

25
C8H14N2S
H -0.367 2.285 -2.309
H -1.961 -0.199 -0.354
H 1.829 -2.372 1.635
C -1.517 2.343 -0.658
H 0.180 -2.346 -0.724
N 1.822 -0.215 1.890
H 0.883 -1.817 3.050
C 0.728 1.045 -0.205
H -1.690 3.390 -0.887
S -0.302 2.199 0.739
C -1.152 -0.627 -0.948
C 0.138 -1.099 1.029
C 1.202 -1.572 2.039
C 1.224 -0.166 0.539
N -0.983 1.652 -1.814
H 0.439 0.174 -2.169
H -0.587 -0.502 1.584
H -1.604 -0.994 -1.870
H 2.835 -0.212 1.903
C -0.542 -1.781 -0.129
H -1.334 -2.468 0.170
H 1.852 -0.727 -0.174
H -2.451 1.890 -0.336
H 1.552 1.604 -0.655
C -0.193 0.515 -1.345

Rotational constants (GHz): 1.683, 0.870, 0.676